**Proton affinities of COC(F)Cl (calculated, isolated molecules, 298.15 K, machine-learned potential, ±1.7 kJ/mol)**

| ion formed | atom | proton affinity (kJ/mol) |
| --- | --- | --- |
| C[OH+]C(F)Cl | O | 715.2 |